# Conformers of CO[C@H]1CO[C@H](NC(=O)Nc2ccncn2)[C@@H](C)C1 (computed, gas phase, atoms numbered as in the SMILES, hydrogens last, machine-learned potential, ±0.1 kcal/mol)

conformer: shape | relative energy (kcal/mol)
- 1: C1-O2-C3-C4 166°; O5-C6-N7-C8 86°; C6-N7-C8-O9 18°; N7-C8-N10-C11 -178°; C8-N10-C11-C12 -2°; O2 on C3 equatorial; N7 on C6 equatorial; C18 on C17 equatorial | 0.00
- 2: C1-O2-C3-C4 168°; O5-C6-N7-C8 -74°; C6-N7-C8-O9 -12°; N7-C8-N10-C11 -5°; C8-N10-C11-C12 -179°; O2 on C3 equatorial; N7 on C6 equatorial; C18 on C17 equatorial; hydrogen bond N7-H···N16 1.91 Å | 0.10
- 3: C1-O2-C3-C4 78°; O5-C6-N7-C8 85°; C6-N7-C8-O9 10°; N7-C8-N10-C11 6°; C8-N10-C11-C12 177°; hydrogen bond N7-H···N16 1.93 Å | 2.31
- 4: C1-O2-C3-C4 -59°; O5-C6-N7-C8 73°; C6-N7-C8-O9 155°; N7-C8-N10-C11 178°; C8-N10-C11-C12 -7°; hydrogen bond N10-H···O5 2.06 Å | 3.27
- 5: C1-O2-C3-C4 60°; O5-C6-N7-C8 -69°; C6-N7-C8-O9 -13°; N7-C8-N10-C11 -7°; C8-N10-C11-C12 -177°; hydrogen bond N7-H···N16 1.92 Å | 4.16